# Calculated bond lengths and angles (isolated molecules, atoms numbered as in the SMILES, hydrogens last)

## C=C/C=C(/C=O)[Si](C)(C)C

bond     length (Å)
C1=C2    1.340
C2-C3    1.449
C3=C4    1.354
C4-C5    1.478
C5=O6    1.214
C4-Si7   1.892
Si7-C8   1.864
Si7-C9   1.871
Si7-C10  1.864
C1-H11   1.082
C1-H12   1.080
C2-H13   1.079
C3-H14   1.091
C5-H15   1.107
C8-H16   1.089
C8-H17   1.092
C8-H18   1.091
C9-H19   1.092
C9-H20   1.090
C9-H21   1.090
C10-H22  1.091
C10-H23  1.089
C10-H24  1.091

angle       value (degrees)
C1-C2-C3    121.7
C2-C3-C4    128.5
C3-C4-C5    113.5
C3-C4-Si7   131.6
C5-C4-Si7   115.0
C4-C5-O6    124.6
C4-Si7-C8   107.9
C4-Si7-C9   113.1
C4-Si7-C10  107.8
C8-Si7-C9   108.4
C8-Si7-C10  111.3
C9-Si7-C10  108.3

## CC(=O)O[C@@H]1CCC(=O)[C@H](Br)C1

bond      length (Å)
C1-C2     1.497
C2=O3     1.204
C2-O4     1.348
O4-C5     1.439
C5-C6     1.517
C6-C7     1.532
C7-C8     1.506
C8=O9     1.209
C8-C10    1.520
C10-Br11  1.961
C10-C12   1.523
C12-C5    1.524
C1-H13    1.089
C1-H14    1.084
C1-H15    1.087
C5-H16    1.089
C6-H17    1.089
C6-H18    1.092
C7-H19    1.091
C7-H20    1.087
C10-H21   1.085
C12-H22   1.088
C12-H23   1.095

angle        value (degrees)
C1-C2-O3     125.9
C1-C2-O4     110.7
O3-C2-O4     123.4
C2-O4-C5     116.1
O4-C5-C6     105.9
O4-C5-C12    111.8
C6-C5-C12    111.7
C5-C6-C7     111.6
C6-C7-C8     109.9
C7-C8-O9     123.7
C7-C8-C10    115.7
O9-C8-C10    120.5
C8-C10-Br11  106.8
C8-C10-C12   112.9

## CCc1cc(C(C)C)cc([N+](=O)[O-])c1

bond     length (Å)
C1-C2    1.528
C2-C3    1.504
C3:C4    1.397
C4:C5    1.393
C5-C6    1.511
C6-C7    1.528
C6-C8    1.528
C5:C9    1.395
C9:C10   1.383
C10-N11  1.471
N11=O12  1.222
N11-O13  1.223
C10:C14  1.386
C14:C3   1.390
C1-H15   1.090
C1-H16   1.089
C1-H17   1.089
C2-H18   1.091
C2-H19   1.091
C4-H20   1.084
C6-H21   1.093
C7-H22   1.091
C7-H23   1.090
C7-H24   1.089
C8-H25   1.091
C8-H26   1.089
C8-H27   1.090
C9-H28   1.079
C14-H29  1.080

angle       value (degrees)
C1-C2-C3    111.7
C2-C3-C4    120.7
C2-C3-C14   120.5
C4-C3-C14   118.7
C3-C4-C5    122.4
C4-C5-C6    121.0
C4-C5-C9    118.5
C6-C5-C9    120.5
C5-C6-C7    111.3
C5-C6-C8    111.3
C7-C6-C8    110.7
C5-C9-C10   118.8
C9-C10-N11  118.5
C9-C10-C14  123.0

## c1ccc(/N=N/[C@@]23CCCCC[C@H]2CCCC3)cc1

bond     length (Å)
C1:C2    1.395
C2:C3    1.386
C3:C4    1.396
C4-N5    1.432
N5=N6    1.243
N6-C7    1.486
C7-C8    1.541
C8-C9    1.529
C9-C10   1.530
C10-C11  1.526
C11-C12  1.528
C12-C13  1.532
C13-C14  1.529
C14-C15  1.525
C15-C16  1.525
C16-C17  1.527
C4:C18   1.390
C18:C19  1.391
C19:C1   1.389
C13-C7   1.537
C17-C7   1.530
C1-H20   1.081
C2-H21   1.081
C3-H22   1.079
C8-H23   1.093
C8-H24   1.092
C9-H25   1.093
C9-H26   1.091
C10-H27  1.094
C10-H28  1.092
C11-H29  1.095
C11-H30  1.092
C12-H31  1.092
C12-H32  1.092
C13-H33  1.096
C14-H34  1.092
C14-H35  1.094
C15-H36  1.091
C15-H37  1.095
C16-H38  1.092
C16-H39  1.091
C17-H40  1.095
C17-H41  1.089
C18-H42  1.081
C19-H43  1.081

angle       value (degrees)
C2-C1-C19   120.0
C1-C2-C3    120.5
C2-C3-C4    119.2
C3-C4-N5    124.1
C3-C4-C18   120.5
N5-C4-C18   115.4
C4-N5-N6    114.2
N5-N6-C7    113.9
N6-C7-C8    104.2
N6-C7-C13   106.6
N6-C7-C17   112.8
C8-C7-C13   113.1
C8-C7-C17   111.1
C13-C7-C17  109.0